Bond lengths and angles, computed (gas phase, atoms numbered as in the SMILES, hydrogens last)

C[Si](C)(COC(=O)c1ccccc1)[C@@H]1C[C@H]2OCC[C@H]2CN1

| bond | length (Å) |
| --- | --- |
| C1-Si2 | 1.865 |
| Si2-C3 | 1.866 |
| Si2-C4 | 1.897 |
| C4-O5 | 1.451 |
| O5-C6 | 1.335 |
| C6=O7 | 1.211 |
| C6-C8 | 1.487 |
| C8:C9 | 1.395 |
| C9:C10 | 1.389 |
| C10:C11 | 1.391 |
| C11:C12 | 1.392 |
| C12:C13 | 1.388 |
| Si2-C14 | 1.882 |
| C14-C15 | 1.529 |
| C15-C16 | 1.516 |
| C16-O17 | 1.425 |
| O17-C18 | 1.429 |
| C18-C19 | 1.537 |
| C19-C20 | 1.527 |
| C20-C21 | 1.523 |
| C21-N22 | 1.459 |
| C13:C8 | 1.394 |
| N22-C14 | 1.468 |
| C20-C16 | 1.524 |

| angle | value (degrees) |
| --- | --- |
| C1-Si2-C3 | 111.7 |
| C1-Si2-C4 | 106.8 |
| C1-Si2-C14 | 111.3 |
| C3-Si2-C4 | 107.6 |
| C3-Si2-C14 | 109.6 |
| C4-Si2-C14 | 109.9 |
| Si2-C4-O5 | 111.2 |
| C4-O5-C6 | 116.4 |
| O5-C6-O7 | 123.9 |
| O5-C6-C8 | 112.4 |
| O7-C6-C8 | 123.7 |
| C6-C8-C9 | 122.0 |
| C6-C8-C13 | 117.9 |
| C9-C8-C13 | 120.1 |

C[Si](C)(COC(=O)c1cccnn1)[C@@H]1CC[C@@H]2CCCCC[C@@H]2O1

| bond | length (Å) |
| --- | --- |
| C1-Si2 | 1.863 |
| Si2-C3 | 1.864 |
| Si2-C4 | 1.887 |
| C4-O5 | 1.450 |
| O5-C6 | 1.325 |
| C6=O7 | 1.207 |
| C6-C8 | 1.501 |
| C8:C9 | 1.395 |
| C9:C10 | 1.375 |
| C10:C11 | 1.393 |
| C11:N12 | 1.332 |
| N12:N13 | 1.331 |
| Si2-C14 | 1.884 |
| C14-C15 | 1.523 |
| C15-C16 | 1.524 |
| C16-C17 | 1.532 |
| C17-C18 | 1.533 |
| C18-C19 | 1.528 |
| C19-C20 | 1.526 |
| C20-C21 | 1.529 |
| C21-C22 | 1.529 |
| C22-C23 | 1.525 |
| C23-O24 | 1.428 |
| N13:C8 | 1.331 |
| O24-C14 | 1.432 |
| C23-C17 | 1.529 |

| angle | value (degrees) |
| --- | --- |
| C1-Si2-C3 | 112.2 |
| C1-Si2-C4 | 108.6 |
| C1-Si2-C14 | 110.5 |
| C3-Si2-C4 | 109.5 |
| C3-Si2-C14 | 110.1 |
| C4-Si2-C14 | 105.8 |
| Si2-C4-O5 | 105.5 |
| C4-O5-C6 | 115.7 |
| O5-C6-O7 | 125.3 |
| O5-C6-C8 | 112.8 |
| O7-C6-C8 | 122.0 |
| C6-C8-C9 | 118.1 |
| C6-C8-N13 | 118.0 |
| C9-C8-N13 | 123.9 |